Computed positions (Å), a relaxed molecule. Atoms in the order of the SMILES, hydrogens last

COC(=O)CSC(=O)COC(F)(F)F

Bonds of each atom but hydrogen, with their lengths:
C1: O2 1.433, H15 1.087, H16 1.083, H17 1.087
O2: C1 1.433, C3 1.333
C3: O2 1.333, O4 1.201, C5 1.515
O4: C3 1.201
C5: C3 1.515, S6 1.797, H18 1.090, H19 1.085
S6: C5 1.797, C7 1.760
C7: S6 1.760, O8 1.207, C9 1.517
O8: C7 1.207
C9: C7 1.517, O10 1.426, H20 1.089, H21 1.087
O10: C9 1.426, C11 1.345
C11: O10 1.345, F12 1.337, F13 1.336, F14 1.315
F12: C11 1.337
F13: C11 1.336
F14: C11 1.315

atom x y z
C1 2.596 -0.577 1.717
O2 1.904 -0.327 0.487
C3 2.265 0.803 -0.121
O4 3.122 1.546 0.275
C5 1.528 1.052 -1.421
S6 -0.034 0.193 -1.650
C7 -0.884 0.964 -0.316
O8 -0.387 1.785 0.416
C9 -2.335 0.559 -0.140
O10 -2.709 -0.509 -1.008
C11 -2.824 -1.711 -0.416
F12 -3.838 -1.745 0.454
F13 -1.726 -2.050 0.265
F14 -3.042 -2.611 -1.350
H15 3.662 -0.684 1.534
H16 2.175 -1.497 2.104
H17 2.432 0.246 2.408
H18 2.168 0.723 -2.240
H19 1.382 2.124 -1.507
H20 -2.497 0.306 0.907
H21 -2.958 1.412 -0.395